Enthalpies of isomers (calculated, isolated molecules, 298.15 K, ±0.019 eV)

C9H10O2S

| isomer | ΔH relative to the lowest isomer listed (eV) |
| --- | --- |
| CSc1cccc(CC(=O)O)c1 | 0.000 |
| C[S@](=O)c1cccc([C@H]2CO2)c1 | 2.555 |
| C=C(C)c1ccc(OC(C)=O)s1 | 1.092 |
| C=Cc1cccc(S(C)(=O)=O)c1 | 1.381 |
| COC(=O)c1cccc(SC)c1 | 0.357 |
| C=CCc1ccc(OC(C)=O)s1 | 1.370 |

C18H23N3O2Si

| isomer | ΔH relative to the lowest isomer listed (eV) |
| --- | --- |
| C=C[C@H](OC)Oc1cnc([Si](C)(C)C)c(/C=N/c2ccccn2)c1 | 0.000 |
| C=C[C@H](OC)Oc1cnc([Si](C)(C)C)c(/C=N\c2ccccn2)c1 | 0.250 |